Bonds broken and formed, calculated (isolated molecules, 298.15 K, bond dissociation enthalpies in kJ/mol, from a machine-learned potential, ±2 kJ/mol):

CC(C)CCC(C)C(=O)O + N → CC(C)CN + CC(C)C(=O)O
Broken: C-C in CC(C)CCC(C)C(=O)O 375.0, N-H in N 448.6
Formed: C-N in CC(C)CN 358.1, C-H in CC(C)C(=O)O 427.3
ΔH = 823.6 - 785.4 = 38.2 kJ/mol

C=C(C)CC(=O)C(C)=O + N → CN + C=C(C)CC(=O)C=O
Broken: C-C in C=C(C)CC(=O)C(C)=O 351.8, N-H in N 448.6
Formed: C-N in CN 352.4, C-H in C=C(C)CC(=O)C=O 367.1
ΔH = 800.4 - 719.5 = 80.9 kJ/mol